Enthalpies of homolysis, computed (gas phase, 298.15 K, machine-learned potential, ±2 kJ/mol):

CN(C)CSCC(C)(C)C:

bond: radicals formed, enthalpy of homolysis (kJ/mol)
C-S: [CH2]N(C)C + CC(C)(C)C[S], 275.8
C-N: C[N]C + [CH2]SCC(C)(C)C, 306.7
C-S: CN(C)C[S] + [CH2]C(C)(C)C, 307.4
C-N: [CH3] (methyl radical) + C[N]CSCC(C)(C)C, 331.4
C-C: [CH2]SCN(C)C + C[C](C)C (tert-butyl radical), 331.8
C-C: C[C](C)CSCN(C)C + [CH3] (methyl radical), 357.5
C-H: CN(C)[CH]SCC(C)(C)C + [H] (hydrogen atom), 373.5
C-H: CN(C)CS[CH]C(C)(C)C + [H] (hydrogen atom), 388.9
C-H: [CH2]N(C)CSCC(C)(C)C + [H] (hydrogen atom), 389.1
C-H: [CH2]C(C)(C)CSCN(C)C + [H] (hydrogen atom), 428.8

FC(F)(F)c1ccc(C2CCN2)cc1:

C-H: FC(F)(F)c1ccc([C]2CCN2)cc1 + [H] (hydrogen atom), 337.3
C-H: FC(F)(F)c1ccc(C2C[CH]N2)cc1 + [H] (hydrogen atom), 396.0
N-H: FC(F)(F)c1ccc(C2CC[N]2)cc1 + [H] (hydrogen atom), 399.7
C-C: FC(F)(F)c1cc[c]cc1 + [CH]1CCN1, 425.5
C-H: FC(F)(F)c1ccc(C2[CH]CN2)cc1 + [H] (hydrogen atom), 427.6
C-C: F[C](F)F + [c]1ccc(C2CCN2)cc1, 465.0
C-H: FC(F)(F)c1[c]cc(C2CCN2)cc1 + [H] (hydrogen atom), 475.9
C-H: FC(F)(F)c1c[c]c(C2CCN2)cc1 + [H] (hydrogen atom), 479.0
C-F: [F] (fluorine atom) + F[C](F)c1ccc(C2CCN2)cc1, 500.1

CN=C([SiH3])CCCl:

C-N: [CH3] (methyl radical) + [N]=C([SiH3])CCCl, 285.1
C-C: [CH2]C([SiH3])=NC + [CH2]Cl, 322.0
C-Si: CN=[C]CCCl + [SiH3], 325.3
C-C: CN=[C][SiH3] + [CH2]CCl, 331.5
C-Cl: [CH2]CC([SiH3])=NC + [Cl] (chlorine atom), 354.4
C-H: [CH2]N=C([SiH3])CCCl + [H] (hydrogen atom), 360.2
C-H: CN=C([SiH3])[CH]CCl + [H] (hydrogen atom), 367.3
Si-H: CN=C([SiH2])CCCl + [H] (hydrogen atom), 373.7
C-H: CN=C([SiH3])C[CH]Cl + [H] (hydrogen atom), 410.2